One bond to hydrogen stretched or pressed: calculated positions (bohr) and forces (hartree/bohr, ±0.00018); atoms in the order of the SMILES, hydrogens last

molecule            bond    relaxed length (bohr)  length (bohr)  force on H, away from its neighbour (hartree/bohr)  energy above the relaxed shape (hartree)
CP(C)/N=C/C=C/Cl    C3–H12  2.058                  2.264          -0.0520                                             0.0060
CC(C)(C)/C=C/C=C\F  C3–H15  2.059                  1.810          0.1247                                              0.0136

**CP(C)/N=C/C=C/Cl**

17
positions, forces
C 1.291 4.586 1.201 0.0005 -0.0007 0.0007
P -1.054 2.092 1.683 -0.0009 -0.0013 0.0002
C -0.027 1.020 4.806 -0.0239 -0.0389 0.0107
N 0.457 -0.258 -0.078 0.0004 0.0007 0.0006
C -0.903 -1.396 -1.714 -0.0007 -0.0003 -0.0007
C 0.142 -3.392 -3.295 0.0000 0.0000 -0.0002
C -1.315 -4.559 -4.992 0.0002 0.0002 0.0003
Cl -0.231 -6.920 -6.930 0.0000 -0.0001 0.0000
H 3.196 3.873 1.527 0.0000 0.0001 -0.0001
H 0.897 6.131 2.504 0.0000 0.0003 0.0001
H 1.153 5.309 -0.718 -0.0002 0.0001 -0.0003
H -1.158 -0.857 5.375 0.0261 0.0431 -0.0127
H 1.995 0.630 4.817 -0.0006 -0.0017 0.0006
H -0.461 2.480 6.192 -0.0010 -0.0012 0.0009
H -2.902 -0.932 -2.012 0.0002 -0.0001 0.0002
H 2.110 -3.879 -3.050 0.0001 -0.0001 0.0001
H -3.285 -4.100 -5.265 -0.0001 0.0000 -0.0001

**CC(C)(C)/C=C/C=C\F**

22
positions, forces
C -2.139 -2.828 0.086 0.0002 -0.0004 0.0004
C -1.774 -0.180 1.153 -0.0024 0.0019 0.0001
C -1.558 -0.325 4.037 -0.0925 0.0670 -0.0315
C -4.060 1.459 0.465 0.0001 -0.0004 -0.0009
C 0.564 1.082 0.146 0.0004 -0.0001 -0.0001
C 2.226 0.117 -1.503 0.0002 0.0004 0.0000
C 4.436 1.502 -2.354 -0.0001 -0.0004 -0.0001
C 6.136 0.625 -3.989 0.0002 0.0002 0.0002
F 5.927 -1.692 -5.012 0.0000 0.0001 0.0000
H -3.847 -3.668 0.876 0.0001 0.0001 -0.0001
H -0.551 -4.053 0.562 -0.0002 0.0000 -0.0001
H -2.337 -2.791 -1.965 0.0001 0.0000 0.0000
H -1.305 1.552 4.849 -0.0017 0.0010 -0.0005
H -3.269 -1.146 4.841 -0.0015 0.0013 -0.0005
H -0.146 -1.348 4.524 0.0973 -0.0706 0.0331
H -3.862 3.361 1.234 0.0001 0.0000 0.0001
H -5.788 0.635 1.232 0.0002 0.0001 0.0001
H -4.263 1.610 -1.579 -0.0002 0.0000 0.0000
H 0.900 2.981 0.862 0.0000 0.0000 0.0000
H 1.963 -1.761 -2.264 0.0001 -0.0001 0.0000
H 4.761 3.385 -1.629 0.0000 0.0001 0.0000
H 7.790 1.622 -4.639 -0.0002 -0.0002 -0.0001